Computed enthalpies of isomers (isolated molecules, 298.15 K, from a machine-learned potential, ±1.2 kJ/mol)

C10H12

isomer	ΔH relative to the lowest isomer listed (kJ/mol)
C#C[C@@H]1CC[C@@H](C#CC)C1	0.0
C#C[C@@H]1CC[C@H](C#CC)C1	0.3

C10H11F3N2O3S

isomer	ΔH relative to the lowest isomer listed (kJ/mol)
CS[C@@H]1CC[C@@]1(Oc1nc(C(F)(F)F)co1)C(N)=O	0.0
CS[C@@H]1CC[C@]1(Oc1nc(C(F)(F)F)co1)C(N)=O	0.8

C17H29N2OP

isomer	ΔH relative to the lowest isomer listed (kJ/mol)
CP(C)[C@@H]1C[C@@H](OCN2CCCCCC2)Cc2c[nH]cc21	0.0
CP(C)[C@@H]1C[C@H](OCN2CCCCCC2)Cc2c[nH]cc21	2.6